**Conformers (computed, gas phase, atoms numbered as in the SMILES, hydrogens last, machine-learned potential, ±0.1 kcal/mol)**

Cc1c(NCc2nccnn2)cccc1P(C)C:

conformer	shape	ΔE (kcal/mol)
1	C2-C3-N4-C5 165°; C3-N4-C5-C6 -165°; N4-C5-C6-N7 -169°; C14-C15-P16-C17 -2°	0.00
2	C2-C3-N4-C5 -160°; C3-N4-C5-C6 59°; N4-C5-C6-N7 44°; C14-C15-P16-C17 103°	0.03
3	C2-C3-N4-C5 168°; C3-N4-C5-C6 -170°; N4-C5-C6-N7 21°; C14-C15-P16-C17 5°	0.30
4	C2-C3-N4-C5 -163°; C3-N4-C5-C6 60°; N4-C5-C6-N7 48°; C14-C15-P16-C17 52°	0.62
5	C2-C3-N4-C5 166°; C3-N4-C5-C6 -168°; N4-C5-C6-N7 17°; C14-C15-P16-C17 51°	0.99

C=CO[C@@H](/C=C/O)c1ccc(Cl)cc1:

conformer	shape	ΔE (kcal/mol)
1	C1-C2-O3-C4 3°; C2-O3-C4-C5 165°; O3-C4-C5-C6 -115°; C5-C6-O7-H21 -1°; O3-C4-C8-C9 152°	0.00
2	C1-C2-O3-C4 4°; C2-O3-C4-C5 161°; O3-C4-C5-C6 123°; C5-C6-O7-H21 179°; O3-C4-C8-C9 148°	0.86
3	C1-C2-O3-C4 0°; C2-O3-C4-C5 79°; O3-C4-C5-C6 -125°; C5-C6-O7-H21 0°; O3-C4-C8-C9 150°	1.02
4	C1-C2-O3-C4 -169°; C2-O3-C4-C5 70°; O3-C4-C5-C6 -117°; C5-C6-O7-H21 -1°; O3-C4-C8-C9 -174°	1.19
5	C1-C2-O3-C4 3°; C2-O3-C4-C5 165°; O3-C4-C5-C6 -117°; C5-C6-O7-H21 -179°; O3-C4-C8-C9 150°	1.35

O=C(Nc1cc[nH]c1)N1CN[C@@H]2CCC[C@@H]2C1:

conformer	shape	ΔE (kcal/mol)
1	O1-C2-N3-C4 5°; C2-N3-C4-C5 178°; O1-C2-N9-C10 160°	0.00
2	O1-C2-N3-C4 3°; C2-N3-C4-C5 179°; O1-C2-N9-C10 17°	0.54
3	O1-C2-N3-C4 136°; C2-N3-C4-C5 159°; O1-C2-N9-C10 150°	1.35
4	O1-C2-N3-C4 5°; C2-N3-C4-C5 176°; O1-C2-N9-C10 166°	1.85
5	O1-C2-N3-C4 -5°; C2-N3-C4-C5 -178°; O1-C2-N9-C10 -18°	2.45

O=C(Nc1cc[nH]c1)N1CN[C@@H]2CCC[C@H]2C1:

conformer	shape	ΔE (kcal/mol)
1	O1-C2-N3-C4 2°; C2-N3-C4-C5 -180°; O1-C2-N9-C10 145°	0.00
2	O1-C2-N3-C4 -145°; C2-N3-C4-C5 -166°; O1-C2-N9-C10 0°	0.82
3	O1-C2-N3-C4 2°; C2-N3-C4-C5 -179°; O1-C2-N9-C10 22°	1.07
4	O1-C2-N3-C4 139°; C2-N3-C4-C5 169°; O1-C2-N9-C10 141°	1.37
5	O1-C2-N3-C4 -2°; C2-N3-C4-C5 15°; O1-C2-N9-C10 -3°	1.43

CN(O)[C@@H](C#CN(N)c1nnns1)S(N)(=O)=O:

conformer	shape	ΔE (kcal/mol)
1	C1-N2-O3-H21 164°; C1-N2-C4-C5 73°; C6-N7-N8-H23 -56°; C6-N7-C9-N10 -2°; N2-C4-S14-N15 66°; hydrogen bond O3-H···O17 2.05 Å	0.00
2	C1-N2-O3-H21 159°; C1-N2-C4-C5 74°; C6-N7-N8-H23 122°; C6-N7-C9-N10 180°; N2-C4-S14-N15 -172°; hydrogen bond O3-H···O17 2.15 Å	0.60
3	C1-N2-O3-H21 -156°; C1-N2-C4-C5 44°; C6-N7-N8-H23 -122°; C6-N7-C9-N10 178°; N2-C4-S14-N15 164°; hydrogen bond O3-H···O16 2.10 Å	0.93
4	C1-N2-O3-H21 -144°; C1-N2-C4-C5 171°; C6-N7-N8-H23 60°; C6-N7-C9-N10 -1°; N2-C4-S14-N15 -70°; hydrogen bond O3-H···N10 2.15 Å	1.24
5	C1-N2-O3-H21 110°; C1-N2-C4-C5 -61°; C6-N7-N8-H23 57°; C6-N7-C9-N10 2°; N2-C4-S14-N15 61°; hydrogen bond N15-H···O3 2.24 Å	2.33

CC(=O)[C@H]1CC[C@H](CO)CC1:

conformer	shape	ΔE (kcal/mol)
1	C1-C2-C4-C5 85°; C6-C7-C8-O9 59°; C7-C8-O9-H23 65°; C2 on C4 equatorial; C8 on C7 equatorial	0.00
2	C1-C2-C4-C5 67°; C6-C7-C8-O9 61°; C7-C8-O9-H23 179°; C2 on C4 equatorial; C8 on C7 equatorial	0.07
3	C1-C2-C4-C5 164°; C6-C7-C8-O9 -64°; C7-C8-O9-H23 72°; C2 on C4 equatorial; C8 on C7 equatorial	0.49
4	C1-C2-C4-C5 -44°; C6-C7-C8-O9 -62°; C7-C8-O9-H23 -179°; C2 on C4 equatorial; C8 on C7 equatorial	1.07
5	C1-C2-C4-C5 -42°; C6-C7-C8-O9 -60°; C7-C8-O9-H23 -70°; C2 on C4 equatorial; C8 on C7 equatorial	1.26